Computed proton affinities (gas phase, 298.15 K, ±0.019 eV):

O=C(CF)OCS:

ion formed: atom | proton affinity (eV)
[OH+]=C(CF)OCS: O | 8.323
O=C(CF)OC[SH2+]: S | 7.825
O=C(CF)[OH+]CS: O | 7.528

CS(=O)(=O)OCN:

CS(=O)(=O)OC[NH3+]: N | 9.083